Computed enthalpies of isomers of C7H8N2S (isolated molecules, 298.15 K, ±0.02 eV)

{"isomer": "CC(C)c1nc(C#N)cs1", "enthalpy_above_the_lowest_of_these_ev": 0.000}
{"isomer": "CC(C)c1csc(C#N)n1", "enthalpy_above_the_lowest_of_these_ev": 0.127}
{"isomer": "C=Cc1nccc(SC)n1", "enthalpy_above_the_lowest_of_these_ev": 0.329}
{"isomer": "Sc1cc(C2CC2)ncn1", "enthalpy_above_the_lowest_of_these_ev": 0.556}
{"isomer": "Sc1nccc(C2CC2)n1", "enthalpy_above_the_lowest_of_these_ev": 0.559}
{"isomer": "Sc1ccc(C2CC2)nn1", "enthalpy_above_the_lowest_of_these_ev": 1.644}
{"isomer": "C#Cc1csc(N(C)C)n1", "enthalpy_above_the_lowest_of_these_ev": 1.889}
{"isomer": "C#Cc1nc(N(C)C)cs1", "enthalpy_above_the_lowest_of_these_ev": 2.028}